# Conformers (calculated, gas phase, atoms numbered as in the SMILES, hydrogens last, machine-learned potential, ±0.4 kJ/mol)

## CP(C)c1ccccc1CCCc1nn[nH]n1

conformer: shape | energy above the lowest (kJ/mol)
- 1: C1-P2-C4-C5 42°; C8-C9-C10-C11 -67°; C9-C10-C11-C12 -59°; C10-C11-C12-C13 -62°; C11-C12-C13-N14 150° | 0.00
- 2: C1-P2-C4-C5 14°; C8-C9-C10-C11 -76°; C9-C10-C11-C12 -68°; C10-C11-C12-C13 73°; C11-C12-C13-N14 -137° | 1.47
- 3: C1-P2-C4-C5 -3°; C8-C9-C10-C11 -58°; C9-C10-C11-C12 -57°; C10-C11-C12-C13 -59°; C11-C12-C13-N14 -36° | 1.99
- 4: C1-P2-C4-C5 55°; C8-C9-C10-C11 -99°; C9-C10-C11-C12 65°; C10-C11-C12-C13 68°; C11-C12-C13-N14 -89° | 2.12
- 5: C1-P2-C4-C5 59°; C8-C9-C10-C11 -100°; C9-C10-C11-C12 64°; C10-C11-C12-C13 67°; C11-C12-C13-N14 69° | 3.08

## CP(C)c1ccccc1Cc1cn[nH]c1C#Cc1ccncc1

- 1: C1-P2-C4-C5 -22°; C8-C9-C10-C11 -114°; C9-C10-C11-C12 -134° | 0.00
- 2: C1-P2-C4-C5 -77°; C8-C9-C10-C11 113°; C9-C10-C11-C12 131° | 1.56
- 3: C1-P2-C4-C5 2°; C8-C9-C10-C11 45°; C9-C10-C11-C12 -123° | 2.87
- 4: C1-P2-C4-C5 -38°; C8-C9-C10-C11 -107°; C9-C10-C11-C12 -159° | 3.19
- 5: C1-P2-C4-C5 -33°; C8-C9-C10-C11 -110°; C9-C10-C11-C12 -152° | 3.40

## CP(C)c1ccccc1N

- 1: C1-P2-C4-C5 -101°; C8-C9-N10-H21 -23° | 0.00
- 2: C1-P2-C4-C5 43°; C8-C9-N10-H21 -29° | 2.23
- 3: C1-P2-C4-C5 -133°; C8-C9-N10-H21 20° | 14.21
- 4: C1-P2-C4-C5 -127°; C8-C9-N10-H21 -22° | 14.35